Enthalpies of isomers, computed (isolated molecules, 298.15 K):

**C8H8N2S (±0.5 kcal/mol)**

isomer,enthalpy above the lowest of these (kcal/mol)
N#CC[C@@H]1N[C@@H]1c1cccs1,0.0
C1=CN(c2cccs2)C=CN1,5.7
C=C[C@@H](CC#N)S/C=C\C#N,7.0

**C10H17F3O4 (±0.3 kcal/mol)**

isomer,enthalpy above the lowest of these (kcal/mol)
CCO[C@@H]1CCC[C@@]1(O)OCCOC(F)(F)F,0.0
CCO[C@@H]1CCC[C@]1(O)OCCOC(F)(F)F,2.1

**C18H18 (±0.3 kcal/mol)**

isomer,enthalpy above the lowest of these (kcal/mol)
C=Cc1cccc(/C=C/CCc2ccccc2)c1,0.0
C=Cc1cccc(/C=C\CCc2ccccc2)c1,0.3

**C15H16O3 (±0.3 kcal/mol)**

isomer,enthalpy above the lowest of these (kcal/mol)
COc1ccc([C@H]2C=C[C@@H](C(=O)OC)C=C2)cc1,0.0
COc1ccc([C@H]2C=C[C@H](C(=O)OC)C=C2)cc1,0.7

**C3H4N4O2 (±0.4 kcal/mol)**

isomer,enthalpy above the lowest of these (kcal/mol)
O/N=C\Cc1nnon1,63.9
CC(=O)Nc1nnon1,17.6
COC(=O)n1cnnn1,0.0
Nc1cc([N+](=O)[O-])n[nH]1,43.5

**C7H11ClO (±0.4 kcal/mol)**

isomer,enthalpy above the lowest of these (kcal/mol)
OC[C@@H]1CCC=C1CCl,1.2
Cl[C@@H]1CO[C@@H](C2CC2)C1,15.6
CC#C[C@@H](Cl)CCOC,38.1
Cl[C@@H]1C[C@H]2CCOC[C@H]21,11.1
C#CCC[C@@H](CO)CCl,30.8
CC(=O)CC/C=C/CCl,0.4
C=CC[C@@H](Cl)CC(C)=O,0.0
O=C[C@@H](Cl)CC1CCC1,13.3
C=CC[C@@H](O)/C=C/CCl,18.0

**C4H7FO2 (±0.17 kcal/mol)**

isomer,enthalpy above the lowest of these (kcal/mol)
COC[C@@H]1O[C@@H]1F,0.1
COC[C@@H]1O[C@H]1F,0.0

**C11H19F3N2O2S (±0.3 kcal/mol)**

isomer,enthalpy above the lowest of these (kcal/mol)
C=CN[C@@]1(OC(F)(F)F)CCS[C@@H](NC)C[C@H]1OC,1.9
C=CN[C@@]1(OC(F)(F)F)CCS[C@@H](NC)C[C@@H]1OC,1.7
C=CN[C@@]1(OC(F)(F)F)CCS[C@H](NC)C[C@H]1OC,1.1
C=CN[C@@]1(OC(F)(F)F)CCS[C@H](NC)C[C@@H]1OC,0.0